## Bond strengths (computed, isolated molecules, 298.15 K, machine-learned potential, ±2 kJ/mol)

### CS(=O)(=O)c1cccc(NCCN)c1

bond	radicals formed	bond dissociation enthalpy (kJ/mol)
C-S	[CH3] + NCCNc1cccc([S](=O)=O)c1	298.1
C-C	[CH2]Nc1cccc(S(C)(=O)=O)c1 + [CH2]N	319.1
C-N	CS(=O)(=O)c1cccc([NH])c1 + [CH2]CN	326.0
C-S	C[S](=O)=O + NCCNc1c[c]ccc1	351.3
C-N	[CH2]CNc1cccc(S(C)(=O)=O)c1 + [NH2]	368.7
C-H	CS(=O)(=O)c1cccc(N[CH]CN)c1 + [H]	378.6
N-H	CS(=O)(=O)c1cccc([N]CCN)c1 + [H]	381.3
C-H	CS(=O)(=O)c1cccc(NC[CH]N)c1 + [H]	387.6
N-H	CS(=O)(=O)c1cccc(NCC[NH])c1 + [H]	420.3
C-N	CS(=O)(=O)c1c[c]ccc1 + [NH]CCN	431.4
C-H	[CH2]S(=O)(=O)c1cccc(NCCN)c1 + [H]	436.0
C-H	CS(=O)(=O)c1c[c]cc(NCCN)c1 + [H]	471.6
C-H	CS(=O)(=O)c1cc[c]c(NCCN)c1 + [H]	472.9
C-H	CS(=O)(=O)c1[c]c(NCCN)ccc1 + [H]	478.7
C-H	CS(=O)(=O)c1[c]ccc(NCCN)c1 + [H]	482.8

### CSC12CCc3c[nH]cc3CC1CC(CCCc1nc[nH]n1)C2

bond	radicals formed	bond dissociation enthalpy (kJ/mol)
C-S	C[S] + c1nc(CCCC2C[C]3CCc4c[nH]cc4CC3C2)n[nH]1	287.4
C-S	[CH3] + [S]C12CCc3c[nH]cc3CC1CC(CCCc1nc[nH]n1)C2	302.4
C-C	[CH2]CC1CC2Cc3c[nH]cc3CCC2(SC)C1 + [CH2]c1nc[nH]n1	339.4
C-C	CSC12C[CH]CC1Cc1c[nH]cc1CC2 + [CH2]CCc1nc[nH]n1	363.6
C-H	CSC12C[CH]c3c[nH]cc3CC1CC(CCCc1nc[nH]n1)C2 + [H]	371.5
C-C	[CH2]C1CC2Cc3c[nH]cc3CCC2(SC)C1 + [CH2]Cc1nc[nH]n1	380.6
C-H	CSC12CCc3c[nH]cc3[CH]C1CC(CCCc1nc[nH]n1)C2 + [H]	383.8
C-H	CSC12CCc3c[nH]cc3CC1CC(CC[CH]c1nc[nH]n1)C2 + [H]	387.0
N-H	CSC12CCC3=C[N]C=C3CC1CC(CCCc1nc[nH]n1)C2 + [H]	390.5
C-H	CSC12CCc3c[nH]cc3C[C]1CC(CCCc1nc[nH]n1)C2 + [H]	391.5
C-H	[CH2]SC12CCc3c[nH]cc3CC1CC(CCCc1nc[nH]n1)C2 + [H]	393.4
C-H	CSC12CCc3c[nH]cc3CC1C[C](CCCc1nc[nH]n1)C2 + [H]	398.8
C-H	CSC12[CH]C(CCCc3nc[nH]n3)CC1Cc1c[nH]cc1CC2 + [H]	409.0
C-H	CSC12[CH]Cc3c[nH]cc3CC1CC(CCCc1nc[nH]n1)C2 + [H]	412.2
C-H	CSC12CCc3c[nH]cc3CC1[CH]C(CCCc1nc[nH]n1)C2 + [H]	412.8
C-H	CSC12CCc3c[nH]cc3CC1CC(C[CH]Cc1nc[nH]n1)C2 + [H]	417.6
C-H	CSC12CCc3c[nH]cc3CC1CC([CH]CCc1nc[nH]n1)C2 + [H]	418.8
N-H	CSC12CCc3c[nH]cc3CC1CC(CCCC1=N[N]C=N1)C2 + [H]	442.4
C-C	[CH2]CCC1CC2Cc3c[nH]cc3CCC2(SC)C1 + [c]1nc[nH]n1	469.9
C-H	CSC12CCc3c[nH]cc3CC1CC(CCCc1n[c][nH]n1)C2 + [H]	496.2
C-H	CSC12CCc3c[nH][c]c3CC1CC(CCCc1nc[nH]n1)C2 + [H]	501.6
C-H	CSC12CCc3[c][nH]cc3CC1CC(CCCc1nc[nH]n1)C2 + [H]	507.0

### CC(=O)OC(F)CCO

bond	radicals formed	bond dissociation enthalpy (kJ/mol)
C-C	[CH2]C(F)OC(C)=O + [CH2]O	372.7
C-C	[CH3] + O=[C]OC(F)CCO	392.1
C-O	[CH2]CC(F)OC(C)=O + [OH]	394.8
C-O	C[C]=O + [O]C(F)CCO	396.8
C-O	CC([O])=O + OCC[CH]F	397.1
C-H	CC(=O)OC(F)C[CH]O + [H]	398.0
C-C	CC(=O)O[CH]F + [CH2]CO	400.0
C-H	[CH2]C(=O)OC(F)CCO + [H]	412.5
C-H	CC(=O)OC(F)[CH]CO + [H]	426.2
C-H	CC(=O)O[C](F)CCO + [H]	426.9
O-H	CC(=O)OC(F)CC[O] + [H]	440.9
C-F	CC(=O)O[CH]CCO + [F]	489.6

### C#Cc1cccc(C(=O)CF)c1

bond	radicals formed	bond dissociation enthalpy (kJ/mol)
C-C	C#Cc1cccc([C]=O)c1 + [CH2]F	342.3
C-H	C#Cc1cccc(C(=O)[CH]F)c1 + [H]	379.3
C-C	C#Cc1c[c]ccc1 + O=[C]CF	407.4
C-F	C#Cc1cccc(C([CH2])=O)c1 + [F]	428.4
C-H	C#Cc1cc[c]c(C(=O)CF)c1 + [H]	469.5
C-H	C#Cc1[c]c(C(=O)CF)ccc1 + [H]	472.1
C-H	C#Cc1c[c]cc(C(=O)CF)c1 + [H]	473.3
C-H	C#Cc1[c]ccc(C(=O)CF)c1 + [H]	477.5
C-H	[C]#Cc1cccc(C(=O)CF)c1 + [H]	550.4
C-C	[C]#C + O=C(CF)c1c[c]ccc1	583.4

### CC(=O)NCSC[N+](=O)[O-]

bond	radicals formed	bond dissociation enthalpy (kJ/mol)
C-N	[CH2]SCNC(C)=O + O=[N+][O-]	225.3
C-S	[CH2]NC(C)=O + O=[N+]([O-])C[S]	300.3
C-S	CC(=O)NC[S] + [CH2][N+](=O)[O-]	314.4
C-H	CC(=O)NCS[CH][N+](=O)[O-] + [H]	377.1
C-C	[CH3] + O=[C]NCSC[N+](=O)[O-]	379.7
C-H	CC(=O)N[CH]SC[N+](=O)[O-] + [H]	380.4
C-N	CC([NH])=O + [CH2]SC[N+](=O)[O-]	386.0
C-N	C[C]=O + [NH]CSC[N+](=O)[O-]	411.8
C-H	[CH2]C(=O)NCSC[N+](=O)[O-] + [H]	414.5
N-H	CC(=O)[N]CSC[N+](=O)[O-] + [H]	455.8

### C=CCC1CO1

bond	radicals formed	bond dissociation enthalpy (kJ/mol)
C-C	[CH2]C=C + [CH]1CO1	340.9
C-H	C=C[CH]C1CO1 + [H]	353.2
C-C	[CH]=C + [CH2]C1CO1	410.7
C-H	C=CC[C]1CO1 + [H]	428.8
C-H	C=CCC1[CH]O1 + [H]	434.0
C-H	C=[C]CC1CO1 + [H]	453.5
C-H	[CH]=CCC1CO1 + [H]	465.0

### CCC1=CC2CCC1C2

bond	radicals formed	bond dissociation enthalpy (kJ/mol)
C-C	[CH3] + [CH2]C1=CC2CCC1C2	308.5
C-H	C[CH]C1=CC2CCC1C2 + [H]	349.2
C-H	CCC1=CC2C[CH]C1C2 + [H]	415.1
C-H	CCC1=CC2[CH]CC1C2 + [H]	415.3
C-H	[CH2]CC1=CC2CCC1C2 + [H]	426.4
C-H	CCC1=CC2[CH]C1CC2 + [H]	437.6
C-C	[CH2]C + [C]1=CC2CCC1C2	439.7
C-H	CCC1=C[C]2CCC1C2 + [H]	452.0
C-H	CCC1=CC2CC[C]1C2 + [H]	452.3
C-H	CCC1=[C]C2CCC1C2 + [H]	477.2